**Computed vibrations (isolated molecules, harmonic)**

COC(=O)C/C(=N/CC(C)C)OC, C9H17NO3

Vibrational wavenumbers, cm⁻¹: 18, 23, 47, 84, 101, 114, 128, 151, 169, 212, 222, 232, 251, 261, 281, 325, 336, 389, 417, 422, 503, 578, 616, 663, 760, 837, 853, 902, 919, 930, 948, 974, 986, 1039, 1082, 1124, 1154, 1175, 1180, 1183, 1186, 1210, 1212, 1225, 1236, 1277, 1318, 1328, 1374, 1388, 1401, 1406, 1420, 1457, 1474, 1480, 1483, 1496, 1497, 1498, 1508, 1510, 1513, 1519, 1524, 1738, 1796, 2997, 3024, 3024, 3029, 3042, 3045, 3068, 3076, 3094, 3099, 3108, 3124, 3128, 3148, 3151, 3162, 3184
Zero-point energy: 679 kJ/mol
Entropy at 298.15 K (vibrations below 60 cm^-1 counted as 60): 526.1 J/(mol K)
Rotational constants (GHz): 1.302, 0.364, 0.311

COC(=O)C/C(=N\CC(C)C)OC, C9H17NO3

Vibrational wavenumbers, cm⁻¹: 7, 15, 36, 68, 91, 113, 146, 164, 186, 201, 222, 233, 256, 263, 293, 306, 361, 379, 415, 450, 484, 575, 598, 673, 762, 846, 873, 911, 923, 932, 949, 972, 987, 1041, 1074, 1109, 1154, 1172, 1186, 1186, 1195, 1210, 1216, 1226, 1240, 1289, 1316, 1339, 1375, 1385, 1405, 1410, 1421, 1461, 1478, 1479, 1483, 1490, 1496, 1497, 1499, 1508, 1509, 1510, 1518, 1743, 1804, 2980, 3020, 3025, 3028, 3040, 3056, 3068, 3081, 3095, 3101, 3110, 3126, 3134, 3134, 3150, 3168, 3183
Zero-point energy: 680 kJ/mol
Entropy at 298.15 K (vibrations below 60 cm^-1 counted as 60): 525.8 J/(mol K)
Rotational constants (GHz): 0.879, 0.483, 0.360

COC(=O)C/C(=N\CNC(C)=O)OC, C8H14N2O4

Vibrational wavenumbers, cm⁻¹: 30, 49, 76, 93, 97, 113, 121, 153, 174, 178, 188, 194, 231, 285, 299, 360, 390, 392, 462, 489, 562, 580, 595, 604, 655, 678, 764, 848, 896, 923, 945, 1004, 1042, 1060, 1070, 1106, 1115, 1141, 1184, 1185, 1203, 1217, 1228, 1247, 1275, 1305, 1346, 1383, 1395, 1408, 1457, 1478, 1481, 1482, 1491, 1496, 1498, 1507, 1508, 1524, 1558, 1723, 1745, 1792, 3051, 3059, 3065, 3072, 3092, 3119, 3130, 3139, 3148, 3149, 3160, 3171, 3181, 3638
Zero-point energy: 606 kJ/mol
Entropy at 298.15 K (vibrations below 60 cm^-1 counted as 60): 524.7 J/(mol K)
Rotational constants (GHz): 0.825, 0.610, 0.421

COC(=O)C/C(=N/COc1ccccc1)OC, C12H15NO4

Vibrational wavenumbers, cm⁻¹: 11, 22, 30, 49, 56, 85, 94, 137, 163, 179, 195, 213, 224, 264, 290, 296, 342, 419, 419, 470, 505, 524, 571, 585, 606, 627, 694, 702, 762, 765, 802, 833, 875, 894, 901, 974, 977, 995, 1016, 1045, 1060, 1072, 1086, 1097, 1116, 1144, 1169, 1178, 1179, 1186, 1193, 1196, 1223, 1252, 1268, 1299, 1330, 1339, 1360, 1382, 1424, 1464, 1482, 1488, 1491, 1496, 1501, 1507, 1513, 1516, 1534, 1637, 1652, 1753, 1807, 3014, 3046, 3065, 3071, 3102, 3122, 3131, 3150, 3165, 3182, 3183, 3190, 3203, 3210, 3229
Zero-point energy: 682 kJ/mol
Entropy at 298.15 K (vibrations below 60 cm^-1 counted as 60): 559.8 J/(mol K)
Rotational constants (GHz): 0.655, 0.288, 0.231

COC(=O)C/C(=N/C[S@](C)=O)OC, C7H13NO4S

Vibrational wavenumbers, cm⁻¹: 38, 51, 71, 96, 109, 123, 142, 160, 185, 202, 211, 234, 262, 302, 318, 347, 360, 418, 450, 491, 585, 610, 662, 684, 707, 761, 869, 890, 912, 955, 962, 1002, 1053, 1084, 1095, 1110, 1155, 1180, 1186, 1213, 1223, 1231, 1269, 1273, 1324, 1330, 1342, 1455, 1470, 1471, 1479, 1480, 1482, 1498, 1505, 1508, 1522, 1700, 1794, 3046, 3060, 3062, 3065, 3101, 3126, 3149, 3151, 3153, 3165, 3168, 3170, 3176
Zero-point energy: 545 kJ/mol
Entropy at 298.15 K (vibrations below 60 cm^-1 counted as 60): 512.7 J/(mol K)
Rotational constants (GHz): 0.917, 0.638, 0.487